Reaction enthalpies from bond strengths (calculated, gas phase, 298.15 K, bond dissociation enthalpies in kcal/mol, machine-learned potential, ±0.5 kcal/mol):

OC(CF)C(O)CCl + Cl -> OC(Cl)CCl + OCCF; broken C-C in OC(CF)C(O)CCl 83.2, Cl-H in Cl 103.0; formed C-Cl in OC(Cl)CCl 81.1, C-H in OCCF 95.4; ΔH 186.2 - 176.5 = 9.7 kcal/mol

CSC(=O)CCCl + O -> CSC(=O)C(O)CCl + [H][H]; broken C-H in CSC(=O)CCCl 93.7, O-H in O 118.6; formed C-O in CSC(=O)C(O)CCl 89.7, H-H in [H][H] 104.1; ΔH 212.3 - 193.8 = 18.5 kcal/mol

CS(=O)(=O)CC(O)CS(C)(=O)=O + N -> NO + CS(=O)(=O)CCCS(C)(=O)=O; broken O-C in CS(=O)(=O)CC(O)CS(C)(=O)=O 95.1, N-H in N 107.2; formed O-N in NO 63.6, C-H in CS(=O)(=O)CCCS(C)(=O)=O 97.6; ΔH 202.3 - 161.2 = 41.1 kcal/mol